## Proton affinities (calculated, isolated molecules, 298.15 K, ±0.02 eV)

### O=C(NCO)OCCl

| ion formed | atom | proton affinity (eV) |
| --- | --- | --- |
| OCNC(=[OH+])OCCl | O | 8.779 |
| O=C(NCO)[OH+]CCl | O | 7.787 |

### O=C(NCO)OCO

| ion formed | atom | proton affinity (eV) |
| --- | --- | --- |
| OCNC(=[OH+])OCO | O | 8.823 |
| O=C(NCO)[OH+]CO | O | 7.888 |

### O=C(NCO)OCS

| ion formed | atom | proton affinity (eV) |
| --- | --- | --- |
| OCNC(=[OH+])OCS | O | 8.863 |
| O=C(NCO)OC[SH2+] | S | 8.089 |
| O=C(NCO)[OH+]CS | O | 7.976 |

### O=C(NCO)OC[N+](=O)[O-]

| ion formed | atom | proton affinity (eV) |
| --- | --- | --- |
| O=[N+]([O-])COC(=[OH+])NCO | O | 8.513 |
| O=C(NC[OH2+])OC[N+](=O)[O-] | O | 8.265 |

### O=C(NCO)OCc1ccccc1

| ion formed | atom | proton affinity (eV) |
| --- | --- | --- |
| OCNC(=[OH+])OCc1ccccc1 | O | 9.090 |
| O=C(NCO)[OH+]Cc1ccccc1 | O | 8.271 |

### O=C(NCS)OCBr

| ion formed | atom | proton affinity (eV) |
| --- | --- | --- |
| [OH+]=C(NCS)OCBr | O | 8.719 |
| O=C(NC[SH2+])OCBr | S | 8.223 |
| O=C(NCS)[OH+]CBr | O | 7.673 |

### O=C(NCS)OCC(F)(F)F

| ion formed | atom | proton affinity (eV) |
| --- | --- | --- |
| [OH+]=C(NCS)OCC(F)(F)F | O | 8.633 |
| O=C(NC[SH2+])OCC(F)(F)F | S | 8.017 |
| O=C(NCS)[OH+]CC(F)(F)F | O | 7.617 |

### O=C(NCS)OCC1CC1

| ion formed | atom | proton affinity (eV) |
| --- | --- | --- |
| [OH+]=C(NCS)OCC1CC1 | O | 9.060 |
| O=C(NCS)[OH+]CC1CC1 | O | 7.949 |

### O=C(NCS)OCCc1ccccc1

| ion formed | atom | proton affinity (eV) |
| --- | --- | --- |
| [OH+]=C(NCS)OCCc1ccccc1 | O | 9.178 |
| O=C(NC[SH2+])OCCc1ccccc1 | S | 8.642 |
| O=C(NCS)[OH+]CCc1ccccc1 | O | 8.121 |

### O=C(NCS)OCCl

| ion formed | atom | proton affinity (eV) |
| --- | --- | --- |
| [OH+]=C(NCS)OCCl | O | 8.695 |
| O=C(NC[SH2+])OCCl | S | 8.095 |
| O=C(NCS)[OH+]CCl | O | 7.615 |

### O=C(NCS)OCO

| ion formed | atom | proton affinity (eV) |
| --- | --- | --- |
| OCOC(=[OH+])NCS | O | 8.822 |
| O=C(NC[SH2+])OCO | S | 8.094 |
| O=C(NCS)[OH+]CO | O | 7.974 |

### O=C(NCS)OCS

| ion formed | atom | proton affinity (eV) |
| --- | --- | --- |
| [OH+]=C(NCS)OCS | O | 8.720 |
| O=C(NCS)[OH+]CS | O | 7.658 |